# Bond strengths, computed (gas phase, 298.15 K, ±0.5 kcal/mol)

## C#CC(=O)CC=C

bond: radicals formed; bond dissociation enthalpy (kcal/mol)
- C-C: C#C[C]=O + [CH2]C=C; 68.5
- C-H: C#CC(=O)[CH]C=C + [H]; 81.8
- C-C: C#CC([CH2])=O + [CH]=C; 93.8
- C-H: C#CC(=O)C[C]=C + [H]; 109.0
- C-H: [CH]=CCC(=O)C#C + [H]; 111.2
- C-C: [C]#C + C=CC[C]=O; 114.7
- C-H: [C]#CC(=O)CC=C + [H]; 132.1

## Cc1ccc(CS)cc1

- C-S: [CH2]c1ccc(C)cc1 + [SH]; 62.1
- C-H: Cc1ccc([CH]S)cc1 + [H]; 83.9
- S-H: Cc1ccc(C[S])cc1 + [H]; 87.4
- C-H: [CH2]c1ccc(CS)cc1 + [H]; 89.2
- C-C: Cc1cc[c]cc1 + [CH2]S; 96.6
- C-C: [CH3] + SCc1cc[c]cc1; 103.4
- C-H: Cc1c[c]c(CS)cc1 + [H]; 112.6
- C-H: Cc1[c]cc(CS)cc1 + [H]; 112.6